## Reaction energies (computed, isolated molecules, 298.15 K, from a machine-learned potential, ±0.04 eV)

reaction: heat of reaction (eV)
- Cc1ccc(C(O)COP(=O)(O)O)cc1 + ClCl (chlorine) → Cc1ccc(C(O)C(Cl)OP(=O)(O)O)cc1 + Cl (hydrogen chloride): -1.244
- Cc1ccc(C(O)COP(=O)(O)O)cc1 → Cc1ccc(C(=O)COP(=O)(O)O)cc1 + [H][H] (hydrogen): 0.591
- Cc1ccc(C(O)COP(=O)(O)O)cc1 + O[N+](=O)[O-] (nitric acid) → Cc1ccc(C(O)COP(=O)(O)O)cc1[N+](=O)[O-] + O (water): -1.237
- Cc1ccc(C(O)COP(=O)(O)O)cc1 + C (methane) → Cc1ccc(C)cc1 + O=P(O)(O)OCCO: 0.214
- Cc1ccc(C(O)COP(=O)(O)O)cc1 + ClCl (chlorine) → Cc1ccc(C(O)COP(=O)(O)O)cc1Cl + Cl (hydrogen chloride): -1.315
- Cc1ccc(C(O)COP(=O)(O)O)cc1 + O (water) → Cc1ccc(C(O)CO)cc1 + O=P(O)(O)O (phosphoric acid): 0.224
- Cc1ccc(C(O)COP(=O)(O)O)cc1 + C (methane) → COP(=O)(O)O (methyl phosphate) + Cc1ccc(C(C)O)cc1: 0.362
- Cc1ccc(C(O)COP(=O)(O)O)cc1 + O[N+](=O)[O-] (nitric acid) → Cc1ccc(C(O)COP(=O)(O)O)c([N+](=O)[O-])c1 + O (water): -1.210
- O=C(OO)C1CCCO1 + [H][H] (hydrogen) → O=C(O)C1CCCO1 + O (water): -3.463
- O=C(OO)C1CCCO1 + ClCl (chlorine) → O=C(OO)C1(Cl)CCCO1 + Cl (hydrogen chloride): -1.295
- O=C(OO)C1CCCO1 + ClCl (chlorine) → O=C(OO)C1OCCC1Cl + Cl (hydrogen chloride): -1.235
- O=C(OO)C1CCCO1 + C (methane) → CC1CCCO1 + O=COO (performic acid): 0.291
- O=C(OO)C1CCCO1 + CSC (dimethyl sulfide) → O=C(O)C1CCCO1 + CS(C)=O (dimethyl sulfoxide): -2.140